# Bond dissociation enthalpies, computed (gas phase, 298.15 K, some bonds left out, from a machine-learned potential, ±0.5 kcal/mol)

## CN(C)c1ccc(N=Cc2cccnc2)cc1S(C)(=O)=O

bond	radicals formed	bond dissociation enthalpy (kcal/mol)
C-N	[CH3] (methyl radical) + C[N]c1ccc(N=Cc2cccnc2)cc1S(C)(=O)=O	68.3
C-S	CN(C)c1ccc(N=Cc2cccnc2)cc1[S](=O)=O + [CH3] (methyl radical)	72.7
C-S	CN(C)c1[c]cc(N=Cc2cccnc2)cc1 + C[S](=O)=O	80.1
C-H	[CH2]N(C)c1ccc(N=Cc2cccnc2)cc1S(C)(=O)=O + [H] (hydrogen atom)	91.8
C-N	CN(C)c1cc[c]cc1S(C)(=O)=O + [N]=Cc1cccnc1	94.5
C-N	C[N]C + CS(=O)(=O)c1[c]ccc(N=Cc2cccnc2)c1	95.1
C-H	CN(C)c1ccc(N=[C]c2cccnc2)cc1S(C)(=O)=O + [H] (hydrogen atom)	99.3
C-H	CN(C)c1ccc(N=Cc2[c]nccc2)cc1S(C)(=O)=O + [H] (hydrogen atom)	107.3
C-H	CN(C)c1ccc(N=Cc2cc[c]nc2)cc1S(C)(=O)=O + [H] (hydrogen atom)	107.6
C-C	[CH]=Nc1ccc(N(C)C)c(S(C)(=O)=O)c1 + [c]1cccnc1	108.2
C-H	CN(C)c1[c]cc(N=Cc2cccnc2)cc1S(C)(=O)=O + [H] (hydrogen atom)	112.3
C-H	CN(C)c1c[c]c(N=Cc2cccnc2)cc1S(C)(=O)=O + [H] (hydrogen atom)	113.1
C-H	CN(C)c1ccc(N=Cc2[c]ccnc2)cc1S(C)(=O)=O + [H] (hydrogen atom)	113.1
C-H	CN(C)c1ccc(N=Cc2c[c]cnc2)cc1S(C)(=O)=O + [H] (hydrogen atom)	113.2
C-H	CN(C)c1ccc(N=Cc2cccnc2)[c]c1S(C)(=O)=O + [H] (hydrogen atom)	114.2

## CCCC=CCCO

bond	radicals formed	bond dissociation enthalpy (kcal/mol)
C-C	[CH2]C=CCCC + [CH2]O	73.2
C-C	[CH2]C (ethyl radical) + [CH2]C=CCCO	74.7
C-H	CC[CH]C=CCCO + [H] (hydrogen atom)	87.0
C-H	CCCC=C[CH]CO + [H] (hydrogen atom)	87.6
C-C	[CH3] (methyl radical) + [CH2]CC=CCCO	89.9
C-H	CCCC=CC[CH]O + [H] (hydrogen atom)	94.8
C-O	[CH2]CC=CCCC + [OH] (hydroxyl radical)	95.7
C-H	C[CH]CC=CCCO + [H] (hydrogen atom)	99.1
C-H	[CH2]CCC=CCCO + [H] (hydrogen atom)	100.8
C-C	[CH2]CC + [CH]=CCCO	101.2
C-C	[CH]=CCCC + [CH2]CO	102.4
O-H	CCCC=CCC[O] + [H] (hydrogen atom)	106.3
C-H	CCC[C]=CCCO + [H] (hydrogen atom)	108.3
C-H	CCCC=[C]CCO + [H] (hydrogen atom)	108.5

## CC(=O)OC1CN(C2CC2)CCO1

bond	radicals formed	bond dissociation enthalpy (kcal/mol)
C-O	CC([O])=O + [CH]1CN(C2CC2)CCO1	91.1
C-N	CC(=O)OC1C[N]CCO1 + [CH]1CC1	92.3
C-H	CC(=O)OC1CN(C2CC2)[CH]CO1 + [H] (hydrogen atom)	93.6
C-C	[CH3] (methyl radical) + O=[C]OC1CN(C2CC2)CCO1	93.9
C-O	C[C]=O (acetyl radical) + [O]C1CN(C2CC2)CCO1	95.8
C-H	CC(=O)OC1CN(C2CC2)C[CH]O1 + [H] (hydrogen atom)	98.4
C-H	[CH2]C(=O)OC1CN(C2CC2)CCO1 + [H] (hydrogen atom)	98.6
C-H	CC(=O)O[C]1CN(C2CC2)CCO1 + [H] (hydrogen atom)	99.1
C-H	CC(=O)OC1CN([C]2CC2)CCO1 + [H] (hydrogen atom)	99.9
C-H	CC(=O)OC1CN(C2[CH]C2)CCO1 + [H] (hydrogen atom)	109.6

## CSc1coc(N)n1

bond	radicals formed	bond dissociation enthalpy (kcal/mol)
C-S	[CH3] (methyl radical) + Nc1nc([S])co1	64.5
N-H	CSc1coc([NH])n1 + [H] (hydrogen atom)	86.3
C-S	C[S] + Nc1n[c]co1	92.6
C-H	[CH2]Sc1coc(N)n1 + [H] (hydrogen atom)	95.3
C-N	CSc1co[c]n1 + [NH2] (amino radical)	115.0
C-H	CSc1[c]oc(N)n1 + [H] (hydrogen atom)	117.2

## COCC(C#N)CC(C)(C)C

bond	radicals formed	bond dissociation enthalpy (kcal/mol)
C-C	[CH2]OC + CC(C)(C)C[CH]C#N	76.9
C-C	COC[CH]C#N + [CH2]C(C)(C)C	82.4
C-O	[CH3] (methyl radical) + CC(C)(C)CC(C#N)C[O]	84.1
C-C	[CH2]C(C#N)COC + C[C](C)C (tert-butyl radical)	87.1
C-C	COCC(C#N)C[C](C)C + [CH3] (methyl radical)	87.1
C-O	C[O] (methoxy radical) + [CH2]C(C#N)CC(C)(C)C	87.3
C-H	COC[C](C#N)CC(C)(C)C + [H] (hydrogen atom)	90.0
C-H	CO[CH]C(C#N)CC(C)(C)C + [H] (hydrogen atom)	96.0
C-H	[CH2]OCC(C#N)CC(C)(C)C + [H] (hydrogen atom)	96.6
C-H	COCC(C#N)[CH]C(C)(C)C + [H] (hydrogen atom)	100.1
C-H	[CH2]C(C)(C)CC(C#N)COC + [H] (hydrogen atom)	101.6
C-C	COC[CH]CC(C)(C)C + [C]#N	119.1

## C#CC(O)C(=O)OCF

bond	radicals formed	bond dissociation enthalpy (kcal/mol)
C-C	C#C[CH]O + O=[C]OCF	74.9
C-H	C#C[C](O)C(=O)OCF + [H] (hydrogen atom)	77.5
C-O	C#C[CH]C(=O)OCF + [OH] (hydroxyl radical)	77.6
C-O	C#CC(O)[C]=O + [O]CF	95.0
C-H	C#CC(O)C(=O)O[CH]F + [H] (hydrogen atom)	102.0
C-C	[C]#C + O=C([CH]O)OCF	104.3
O-H	C#CC([O])C(=O)OCF + [H] (hydrogen atom)	111.2
C-F	C#CC(O)C(=O)O[CH2] + [F] (fluorine atom)	114.7
C-H	[C]#CC(O)C(=O)OCF + [H] (hydrogen atom)	133.4

## CC1(S(=O)(=O)c2cccc(C(F)(F)F)c2)CCCCC1S(C)(=O)=O

bond	radicals formed	bond dissociation enthalpy (kcal/mol)
C-S	CC1(S(=O)(=O)c2cccc(C(F)(F)F)c2)[CH]CCCC1 + C[S](=O)=O	63.0
C-S	C[C]1CCCCC1S(C)(=O)=O + O=[S](=O)c1cccc(C(F)(F)F)c1	66.0
C-S	CC1(S(=O)(=O)c2cccc(C(F)(F)F)c2)CCCCC1[S](=O)=O + [CH3] (methyl radical)	68.5
C-S	CC1([S](=O)=O)CCCCC1S(C)(=O)=O + FC(F)(F)c1c[c]ccc1	76.7
C-C	[CH3] (methyl radical) + CS(=O)(=O)C1CCCC[C]1S(=O)(=O)c1cccc(C(F)(F)F)c1	80.1
C-H	CC1(S(=O)(=O)c2cccc(C(F)(F)F)c2)CCCC[C]1S(C)(=O)=O + [H] (hydrogen atom)	93.2
C-H	CC1(S(=O)(=O)c2cccc(C(F)(F)F)c2)CCC[CH]C1S(C)(=O)=O + [H] (hydrogen atom)	95.6
C-H	CC1(S(=O)(=O)c2cccc(C(F)(F)F)c2)[CH]CCCC1S(C)(=O)=O + [H] (hydrogen atom)	96.4
C-H	CC1(S(=O)(=O)c2cccc(C(F)(F)F)c2)CC[CH]CC1S(C)(=O)=O + [H] (hydrogen atom)	99.1
C-H	CC1(S(=O)(=O)c2cccc(C(F)(F)F)c2)C[CH]CCC1S(C)(=O)=O + [H] (hydrogen atom)	99.2
C-H	[CH2]C1(S(=O)(=O)c2cccc(C(F)(F)F)c2)CCCCC1S(C)(=O)=O + [H] (hydrogen atom)	100.3
C-H	[CH2]S(=O)(=O)C1CCCCC1(C)S(=O)(=O)c1cccc(C(F)(F)F)c1 + [H] (hydrogen atom)	103.5
C-C	CC1(S(=O)(=O)c2c[c]ccc2)CCCCC1S(C)(=O)=O + F[C](F)F	109.4
C-H	CC1(S(=O)(=O)c2c[c]cc(C(F)(F)F)c2)CCCCC1S(C)(=O)=O + [H] (hydrogen atom)	113.9
C-H	CC1(S(=O)(=O)c2[c]c(C(F)(F)F)ccc2)CCCCC1S(C)(=O)=O + [H] (hydrogen atom)	114.7
C-H	CC1(S(=O)(=O)c2[c]ccc(C(F)(F)F)c2)CCCCC1S(C)(=O)=O + [H] (hydrogen atom)	114.7
C-H	CC1(S(=O)(=O)c2cc[c]c(C(F)(F)F)c2)CCCCC1S(C)(=O)=O + [H] (hydrogen atom)	114.7
C-F	CC1(S(=O)(=O)c2cccc([C](F)F)c2)CCCCC1S(C)(=O)=O + [F] (fluorine atom)	118.6